Calculated acidities (gas phase, 298.15 K, ±3 kJ/mol)

C=Cc1ccc2cc(S)oc2c1

ion formed: atom; deprotonation enthalpy (kJ/mol)
- C=Cc1ccc2cc([S-])oc2c1: S; 1362

CC(=O)Nc1cc2ccc(C#N)cc2o1

- CC(=O)[N-]c1cc2ccc(C#N)cc2o1: N; 1370
- [CH2-]C(=O)Nc1cc2ccc(C#N)cc2o1: C; 1474

CC(=O)Nc1cc2ccc(C(=O)O)cc2o1

- CC(=O)[N-]c1cc2ccc(C(=O)O)cc2o1: N; 1383
- CC(=O)Nc1cc2ccc(C(=O)[O-])cc2o1: O; 1420
- [CH2-]C(=O)Nc1cc2ccc(C(=O)O)cc2o1: C; 1485

CC(=O)Nc1cc2ccc(C(C)=O)cc2o1

- CC(=O)[N-]c1cc2ccc(C(C)=O)cc2o1: N; 1384
- [CH2-]C(=O)Nc1cc2ccc(C(C)=O)cc2o1: C; 1487
- [CH2-]C(=O)c1ccc2cc(NC(C)=O)oc2c1: C; 1514

CC(=O)Nc1cc2ccc(C(C)C)cc2o1

- CC(=O)[N-]c1cc2ccc(C(C)C)cc2o1: N; 1413
- [CH2-]C(=O)Nc1cc2ccc(C(C)C)cc2o1: C; 1513

CC(=O)Nc1cc2ccc(C(N)=O)cc2o1

- CC(=O)[N-]c1cc2ccc(C(N)=O)cc2o1: N; 1388
- CC(=O)Nc1cc2ccc(C([NH-])=O)cc2o1: N; 1477
- [CH2-]C(=O)Nc1cc2ccc(C(N)=O)cc2o1: C; 1491

CC(=O)Nc1cc2ccc(C)cc2o1

- CC(=O)[N-]c1cc2ccc(C)cc2o1: N; 1415
- [CH2-]C(=O)Nc1cc2ccc(C)cc2o1: C; 1515